Calculated conformers (gas phase, atoms numbered as in the SMILES, hydrogens last, ±0.1 kcal/mol)

C[C@@H](C1CC1)[C@@]12CCC[C@H]1[C@H](CCO)CC2:

conformer: shape, relative energy (kcal/mol)
- 1: C1-C2-C3-C4 -139°; C1-C2-C6-C7 73°; C10-C11-C12-C13 171°; C11-C12-C13-O14 67°; C12-C13-O14-H38 -60°, 0.00
- 2: C1-C2-C3-C4 -137°; C1-C2-C6-C7 -53°; C10-C11-C12-C13 179°; C11-C12-C13-O14 -177°; C12-C13-O14-H38 -60°, 0.47
- 3: C1-C2-C3-C4 -25°; C1-C2-C6-C7 78°; C10-C11-C12-C13 -179°; C11-C12-C13-O14 -61°; C12-C13-O14-H38 -180°, 0.67
- 4: C1-C2-C3-C4 -52°; C1-C2-C6-C7 -70°; C10-C11-C12-C13 -179°; C11-C12-C13-O14 -62°; C12-C13-O14-H38 -180°, 0.83
- 5: C1-C2-C3-C4 46°; C1-C2-C6-C7 78°; C10-C11-C12-C13 66°; C11-C12-C13-O14 58°; C12-C13-O14-H38 179°, 0.98

C[C@@H](C1CC1)[C@]12CCC[C@@H]1[C@@H](CCO)CC2:

- 1: C1-C2-C3-C4 -69°; C1-C2-C6-C7 -60°; C10-C11-C12-C13 -64°; C11-C12-C13-O14 -57°; C12-C13-O14-H38 70°, 0.00
- 2: C1-C2-C3-C4 -139°; C1-C2-C6-C7 -62°; C10-C11-C12-C13 179°; C11-C12-C13-O14 61°; C12-C13-O14-H38 178°, 0.09
- 3: C1-C2-C3-C4 -140°; C1-C2-C6-C7 -62°; C10-C11-C12-C13 -170°; C11-C12-C13-O14 -65°; C12-C13-O14-H38 -179°, 1.06
- 4: C1-C2-C3-C4 -136°; C1-C2-C6-C7 175°; C10-C11-C12-C13 179°; C11-C12-C13-O14 64°; C12-C13-O14-H38 -67°, 1.28
- 5: C1-C2-C3-C4 -138°; C1-C2-C6-C7 175°; C10-C11-C12-C13 -71°; C11-C12-C13-O14 -60°; C12-C13-O14-H38 -65°, 1.38